Calculated enthalpies of homolysis (gas phase, 298.15 K, ±0.5 kcal/mol):

C=CCCCNC(C)=O:

{"bond": "C-C", "radicals_formed": "vinyl radical ([CH]=C) + [CH2]CCNC(C)=O", "enthalpy_of_homolysis_kcal_per_mol": 100.8}
{"bond": "C-C", "radicals_formed": "allyl radical ([CH2]C=C) + [CH2]CNC(C)=O", "enthalpy_of_homolysis_kcal_per_mol": 75.9}
{"bond": "C-C", "radicals_formed": "[CH2]CC=C + [CH2]NC(C)=O", "enthalpy_of_homolysis_kcal_per_mol": 84.0}
{"bond": "C-N", "radicals_formed": "[CH2]CCC=C + CC([NH])=O", "enthalpy_of_homolysis_kcal_per_mol": 96.4}
{"bond": "C-N", "radicals_formed": "C=CCCC[NH] + acetyl radical (C[C]=O)", "enthalpy_of_homolysis_kcal_per_mol": 96.4}
{"bond": "C-C", "radicals_formed": "C=CCCCN[C]=O + methyl radical ([CH3])", "enthalpy_of_homolysis_kcal_per_mol": 88.1}
{"bond": "C-H", "radicals_formed": "[CH]=CCCCNC(C)=O + hydrogen atom ([H])", "enthalpy_of_homolysis_kcal_per_mol": 110.8}
{"bond": "C-H", "radicals_formed": "C=[C]CCCNC(C)=O + hydrogen atom ([H])", "enthalpy_of_homolysis_kcal_per_mol": 107.7}
{"bond": "C-H", "radicals_formed": "C=C[CH]CCNC(C)=O + hydrogen atom ([H])", "enthalpy_of_homolysis_kcal_per_mol": 84.9}
{"bond": "C-H", "radicals_formed": "C=CC[CH]CNC(C)=O + hydrogen atom ([H])", "enthalpy_of_homolysis_kcal_per_mol": 99.7}
{"bond": "C-H", "radicals_formed": "C=CCC[CH]NC(C)=O + hydrogen atom ([H])", "enthalpy_of_homolysis_kcal_per_mol": 94.1}
{"bond": "N-H", "radicals_formed": "C=CCCC[N]C(C)=O + hydrogen atom ([H])", "enthalpy_of_homolysis_kcal_per_mol": 108.1}
{"bond": "C-H", "radicals_formed": "[CH2]C(=O)NCCCC=C + hydrogen atom ([H])", "enthalpy_of_homolysis_kcal_per_mol": 98.4}

O=C(O)CCCO:

{"bond": "C-O", "radicals_formed": "O=[C]CCCO + hydroxyl radical ([OH])", "enthalpy_of_homolysis_kcal_per_mol": 109.9}
{"bond": "C-C", "radicals_formed": "O=[C]O + [CH2]CCO", "enthalpy_of_homolysis_kcal_per_mol": 94.4}
{"bond": "C-C", "radicals_formed": "[CH2]C(=O)O + [CH2]CO", "enthalpy_of_homolysis_kcal_per_mol": 87.4}
{"bond": "C-C", "radicals_formed": "[CH2]CC(=O)O + [CH2]O", "enthalpy_of_homolysis_kcal_per_mol": 87.7}
{"bond": "C-O", "radicals_formed": "[CH2]CCC(=O)O + hydroxyl radical ([OH])", "enthalpy_of_homolysis_kcal_per_mol": 95.4}
{"bond": "O-H", "radicals_formed": "[O]C(=O)CCCO + hydrogen atom ([H])", "enthalpy_of_homolysis_kcal_per_mol": 110.2}
{"bond": "C-H", "radicals_formed": "O=C(O)[CH]CCO + hydrogen atom ([H])", "enthalpy_of_homolysis_kcal_per_mol": 94.1}
{"bond": "C-H", "radicals_formed": "O=C(O)C[CH]CO + hydrogen atom ([H])", "enthalpy_of_homolysis_kcal_per_mol": 99.3}
{"bond": "C-H", "radicals_formed": "O=C(O)CC[CH]O + hydrogen atom ([H])", "enthalpy_of_homolysis_kcal_per_mol": 93.0}
{"bond": "O-H", "radicals_formed": "[O]CCCC(=O)O + hydrogen atom ([H])", "enthalpy_of_homolysis_kcal_per_mol": 105.1}